Bond dissociation enthalpy by substituent, computed (isolated molecules, 298.15 K, ±0.5 kcal/mol)

substituent: molecule | product | bond dissociation enthalpy (kcal/mol)
2-furyl: c1ccc(Cc2ccco2)cc1 | [c]1ccccc1 + [CH2]c1ccco1 | 87.6
2-thienyl: c1ccc(Cc2cccs2)cc1 | [c]1ccccc1 + [CH2]c1cccs1 | 87.7
4-aminophenyl: Nc1ccc(Cc2ccccc2)cc1 | [CH2]c1ccc(N)cc1 + [c]1ccccc1 | 89.4
isopropenyl: C=C(C)Cc1ccccc1 | [CH2]C(=C)C + [c]1ccccc1 | 90.0
4-chlorophenyl: Clc1ccc(Cc2ccccc2)cc1 | [CH2]c1ccc(Cl)cc1 + [c]1ccccc1 | 90.2
acetamido: CC(=O)NCc1ccccc1 | [CH2]NC(C)=O + [c]1ccccc1 | 96.2
dimethylphosphino: CP(C)Cc1ccccc1 | [CH2]P(C)C + [c]1ccccc1 | 98.9
dihydroxyboryl: OB(O)Cc1ccccc1 | [CH2]B(O)O + [c]1ccccc1 | 100.0
oxiranyl: c1ccc(CC2CO2)cc1 | [c]1ccccc1 + [CH2]C1CO1 | 100.5
acetoxy: CC(=O)OCc1ccccc1 | [CH2]OC(C)=O + [c]1ccccc1 | 101.7
2-oxopropyl: CC(=O)CCc1ccccc1 | [CH2]CC(C)=O + [c]1ccccc1 | 103.0
methoxymethyl: COCCc1ccccc1 | [CH2]COC + [c]1ccccc1 | 103.5

isopropenyl: C=C(C)COP(=O)(O)OC | C=C(C)COP([O])(=O)OC + [H] | 113.8
phenyl: COP(=O)(O)OCc1ccccc1 | COP([O])(=O)OCc1ccccc1 + [H] | 114.5
methoxy: COCOP(=O)(O)OC | COCOP([O])(=O)OC + [H] | 114.5
2-furyl: COP(=O)(O)OCc1ccco1 | COP([O])(=O)OCc1ccco1 + [H] | 115.0
4-methylphenyl: COP(=O)(O)OCc1ccc(C)cc1 | COP([O])(=O)OCc1ccc(C)cc1 + [H] | 115.2
fluoromethyl: COP(=O)(O)OCCF | COP([O])(=O)OCCF + [H] | 115.9
mercapto: COP(=O)(O)OCS | COP([O])(=O)OCS + [H] | 116.3
hydroxy: COP(=O)(O)OCO | COP([O])(=O)OCO + [H] | 116.7
hydroxymethyl: COP(=O)(O)OCCO | COP([O])(=O)OCCO + [H] | 117.2
carbamoyl: COP(=O)(O)OCC(N)=O | COP([O])(=O)OCC(N)=O + [H] | 118.2
carboxy: COP(=O)(O)OCC(=O)O | COP([O])(=O)OCC(=O)O + [H] | 118.8
methoxycarbonyl: COC(=O)COP(=O)(O)OC | COC(=O)COP([O])(=O)OC + [H] | 119.2

silyl: O=C([SiH3])C[SiH3] | O=[C][SiH3] + [CH2][SiH3] | 74.1
H: O=CC[SiH3] | [CH]=O + [CH2][SiH3] | 82.4
vinyl: C=CC(=O)C[SiH3] | C=C[C]=O + [CH2][SiH3] | 82.5
chloromethyl: O=C(C[SiH3])CCl | O=[C]CCl + [CH2][SiH3] | 82.9
dimethylamino: CN(C)C(=O)C[SiH3] | CN(C)[C]=O + [CH2][SiH3] | 83.9
amino: NC(=O)C[SiH3] | N[C]=O + [CH2][SiH3] | 85.6
chloro: O=C(Cl)C[SiH3] | O=[C]Cl + [CH2][SiH3] | 85.7
hydroxymethyl: O=C(CO)C[SiH3] | O=[C]CO + [CH2][SiH3] | 85.9
carboxy: O=C(O)C(=O)C[SiH3] | O=[C]C(=O)O + [CH2][SiH3] | 87.6
hydroxy: O=C(O)C[SiH3] | O=[C]O + [CH2][SiH3] | 90.7
methoxy: COC(=O)C[SiH3] | CO[C]=O + [CH2][SiH3] | 92.4